**Computed conformers (gas phase, atoms numbered as in the SMILES, hydrogens last, from a machine-learned potential, ±0.1 kcal/mol)**

C=C[C@@H](O)O/C=C/[S@@](C)=O

| conformer | shape | relative energy (kcal/mol) |
| --- | --- | --- |
| 1 | C1-C2-C3-O4 -126°; C2-C3-O4-H15 50°; C2-C3-O5-C6 168°; C3-O5-C6-C7 8°; C6-C7-S8-C9 -117° | 0.00 |
| 2 | C1-C2-C3-O4 17°; C2-C3-O4-H15 53°; C2-C3-O5-C6 168°; C3-O5-C6-C7 171°; C6-C7-S8-C9 -119° | 0.54 |
| 3 | C1-C2-C3-O4 109°; C2-C3-O4-H15 49°; C2-C3-O5-C6 168°; C3-O5-C6-C7 7°; C6-C7-S8-C9 -117° | 0.77 |
| 4 | C1-C2-C3-O4 -126°; C2-C3-O4-H15 52°; C2-C3-O5-C6 168°; C3-O5-C6-C7 171°; C6-C7-S8-C9 -119° | 0.79 |
| 5 | C1-C2-C3-O4 10°; C2-C3-O4-H15 -165°; C2-C3-O5-C6 163°; C3-O5-C6-C7 166°; C6-C7-S8-C9 -116° | 1.93 |

C=C[C@@H](O)O/C=C/[S@](C)=O

| conformer | shape | relative energy (kcal/mol) |
| --- | --- | --- |
| 1 | C1-C2-C3-O4 18°; C2-C3-O4-H15 52°; C2-C3-O5-C6 166°; C3-O5-C6-C7 9°; C6-C7-S8-C9 117° | 0.00 |
| 2 | C1-C2-C3-O4 -125°; C2-C3-O4-H15 51°; C2-C3-O5-C6 167°; C3-O5-C6-C7 9°; C6-C7-S8-C9 119° | 0.13 |
| 3 | C1-C2-C3-O4 -124°; C2-C3-O4-H15 48°; C2-C3-O5-C6 167°; C3-O5-C6-C7 7°; C6-C7-S8-C9 -130° | 0.62 |
| 4 | C1-C2-C3-O4 16°; C2-C3-O4-H15 52°; C2-C3-O5-C6 169°; C3-O5-C6-C7 177°; C6-C7-S8-C9 116° | 0.64 |
| 5 | C1-C2-C3-O4 -126°; C2-C3-O4-H15 52°; C2-C3-O5-C6 169°; C3-O5-C6-C7 177°; C6-C7-S8-C9 116° | 0.90 |

COC(=O)N1CCC(S(C)(=O)=O)CC1

| conformer | shape | relative energy (kcal/mol) |
| --- | --- | --- |
| 1 | C1-O2-C3-O4 -2°; O2-C3-N5-C6 17°; C7-C8-S9-C10 65° | 0.00 |
| 2 | C1-O2-C3-O4 -2°; O2-C3-N5-C6 177°; C7-C8-S9-C10 -63° | 0.15 |
| 3 | C1-O2-C3-O4 -1°; O2-C3-N5-C6 8°; C7-C8-S9-C10 174° | 0.17 |
| 4 | C1-O2-C3-O4 1°; O2-C3-N5-C6 -173°; C7-C8-S9-C10 64° | 0.19 |
| 5 | C1-O2-C3-O4 1°; O2-C3-N5-C6 -11°; C7-C8-S9-C10 64° | 0.30 |

CS(=O)(=O)[C@@H]1CC[C@@H]1S

| conformer | shape | relative energy (kcal/mol) |
| --- | --- | --- |
| 1 | C1-S2-C5-C6 168°; C7-C8-S9-H19 -64° | 0.00 |
| 2 | C1-S2-C5-C6 -67°; C7-C8-S9-H19 -55° | 0.13 |
| 3 | C1-S2-C5-C6 51°; C7-C8-S9-H19 -154° | 1.22 |
| 4 | C1-S2-C5-C6 -90°; C7-C8-S9-H19 -163° | 1.33 |
| 5 | C1-S2-C5-C6 167°; C7-C8-S9-H19 82° | 1.77 |

CS(=O)(=O)[C@@H]1CC[C@H]1S

| conformer | shape | relative energy (kcal/mol) |
| --- | --- | --- |
| 1 | C1-S2-C5-C6 174°; C7-C8-S9-H19 51° | 0.00 |
| 2 | C1-S2-C5-C6 174°; C7-C8-S9-H19 -87° | 0.84 |
| 3 | C1-S2-C5-C6 -68°; C7-C8-S9-H19 47° | 2.06 |
| 4 | C1-S2-C5-C6 44°; C7-C8-S9-H19 170° | 2.56 |

Cc1ccc(/C=C/[C@@H](O)[Si](C)(C)C)cc1

| conformer | shape | relative energy (kcal/mol) |
| --- | --- | --- |
| 1 | C4-C5-C6-C7 -15°; C6-C7-C8-O9 -17°; C7-C8-O9-H24 -52°; C7-C8-Si10-C11 -65° | 0.00 |
| 2 | C4-C5-C6-C7 -12°; C6-C7-C8-O9 132°; C7-C8-O9-H24 -55°; C7-C8-Si10-C11 -57° | 0.40 |
| 3 | C4-C5-C6-C7 13°; C6-C7-C8-O9 -8°; C7-C8-O9-H24 66°; C7-C8-Si10-C11 170° | 1.66 |
| 4 | C4-C5-C6-C7 171°; C6-C7-C8-O9 -12°; C7-C8-O9-H24 -179°; C7-C8-Si10-C11 63° | 1.81 |